# Calculated acidities (gas phase, 298.15 K, ±0.6 kcal/mol)

## Oc1ncc(CCCC2COCC3CCOCC23)[nH]1

| ion formed | atom | deprotonation enthalpy (kcal/mol) |
| --- | --- | --- |
| [O-]c1ncc(CCCC2COCC3CCOCC23)[nH]1 | O | 339.8 |
| Oc1ncc(CCCC2COCC3CCOCC23)[n-]1 | N | 340.3 |

## C#CCC=CC(=O)CC

| ion formed | atom | deprotonation enthalpy (kcal/mol) |
| --- | --- | --- |
| [C-]#CCC=CC(=O)CC | C | 372.8 |

## C=CC(O)c1ccc(C(F)(F)F)cc1

| ion formed | atom | deprotonation enthalpy (kcal/mol) |
| --- | --- | --- |
| C=CC([O-])c1ccc(C(F)(F)F)cc1 | O | 358.2 |